Calculated geometry and vibrations (isolated molecules, Å, at the energy minimum):

**N/C=N\CCC(=O)O, C4H8N2O2**

Vibrational wavenumbers, cm⁻¹: 54, 78, 153, 201, 292, 349, 403, 482, 522, 578, 618, 638, 670, 681, 824, 872, 968, 1010, 1044, 1083, 1116, 1184, 1237, 1279, 1288, 1328, 1384, 1428, 1436, 1462, 1519, 1667, 1728, 1800, 3026, 3052, 3083, 3118, 3135, 3551, 3680, 3769
Zero-point energy: 82.6 kcal/mol
Entropy at 298.15 K (vibrations below 60 cm^-1 counted as 60): 374.9 J/(mol K)
Rotational constants (GHz): 3.504, 1.423, 1.161

16
N/C=N\CCC(=O)O C4H8N2O2
N 0.4826 -2.1323 0.6646
C -0.4446 -1.4048 1.3777
N -1.2338 -0.4928 0.9632
C -1.2205 -0.1331 -0.4451
C -0.5955 1.2368 -0.6518
C 0.9031 1.2227 -0.5699
O 1.6108 0.2495 -0.6735
O 1.4103 2.4565 -0.4060
H 1.1212 -2.6618 1.2304
H 0.9350 -1.6422 -0.0928
H -0.5305 -1.6952 2.4208
H -2.2605 -0.0732 -0.7653
H -0.7248 -0.8665 -1.0878
H -0.8437 1.6302 -1.6406
H -0.9803 1.9454 0.0796
H 2.3712 2.3610 -0.4032

**C=CCC(=O)O/N=C/SC, C6H9NO2S**

Vibrational wavenumbers, cm⁻¹: 16, 28, 57, 88, 98, 174, 183, 212, 255, 312, 318, 391, 412, 524, 575, 611, 724, 751, 871, 908, 935, 937, 945, 963, 984, 996, 1016, 1023, 1125, 1172, 1247, 1306, 1320, 1358, 1363, 1455, 1466, 1471, 1480, 1610, 1699, 1838, 3033, 3065, 3113, 3143, 3146, 3165, 3169, 3185, 3240
Zero-point energy: 90.7 kcal/mol
Entropy at 298.15 K (vibrations below 60 cm^-1 counted as 60): 455.4 J/(mol K)
Rotational constants (GHz): 4.187, 0.386, 0.363

19
C=CCC(=O)O/N=C/SC C6H9NO2S
C 1.4862 0.9008 -3.8505
C 1.3226 -0.0263 -2.9100
C 1.5513 0.2272 -1.4542
C 0.4062 -0.2702 -0.6045
O -0.3629 -1.1362 -0.8936
O 0.4076 0.4186 0.5751
N -0.5605 -0.0835 1.4905
C -0.6418 0.7365 2.4663
S -1.7048 0.4503 3.7984
C -2.4223 -1.1192 3.2916
H 1.7880 1.9100 -3.6023
H 1.3212 0.6734 -4.8931
H 1.0068 -1.0261 -3.1774
H 1.7277 1.2823 -1.2539
H 2.4361 -0.3156 -1.1081
H -0.0567 1.6498 2.5152
H -2.9152 -1.0111 2.3305
H -3.1415 -1.3843 4.0613
H -1.6480 -1.8766 3.2187

**C=CCC(=O)O/N=C\SC, C6H9NO2S**

Vibrational wavenumbers, cm⁻¹: 19, 35, 61, 82, 85, 140, 150, 189, 234, 284, 379, 429, 500, 558, 596, 611, 738, 769, 823, 866, 901, 935, 943, 965, 981, 989, 1019, 1023, 1121, 1162, 1248, 1293, 1322, 1359, 1364, 1454, 1472, 1483, 1492, 1629, 1700, 1848, 3035, 3058, 3108, 3144, 3154, 3157, 3180, 3183, 3239
Zero-point energy: 90.8 kcal/mol
Entropy at 298.15 K (vibrations below 60 cm^-1 counted as 60): 460.0 J/(mol K)
Rotational constants (GHz): 3.047, 0.439, 0.393

19
C=CCC(=O)O/N=C\SC C6H9NO2S
C 2.1530 -1.8410 -3.2013
C 0.8827 -1.7432 -2.8174
C 0.4687 -1.4843 -1.4042
C -0.4944 -0.3263 -1.2985
O -1.1708 0.1193 -2.1726
O -0.4873 0.1238 -0.0029
N -1.4178 1.1679 0.2151
C -1.3205 1.5459 1.4314
S -0.2383 0.9046 2.6316
C -0.7210 1.9631 4.0118
H 2.9656 -1.7258 -2.4957
H 2.4125 -2.0362 -4.2312
H 0.0845 -1.8472 -3.5406
H -0.0552 -2.3515 -0.9915
H 1.3281 -1.2999 -0.7615
H -1.9909 2.3458 1.7199
H -0.1141 1.6548 4.8588
H -0.5152 3.0064 3.7901
H -1.7697 1.8238 4.2590

**CC(=O)N/C=C/N(C)Cc1ccc(C)cc1, C13H18N2O**

Vibrational wavenumbers, cm⁻¹: 22, 28, 32, 35, 50, 63, 90, 102, 152, 170, 223, 249, 269, 292, 313, 330, 376, 405, 413, 419, 447, 465, 498, 530, 619, 625, 649, 670, 721, 765, 814, 822, 855, 856, 884, 944, 958, 979, 988, 996, 1009, 1016, 1041, 1057, 1065, 1092, 1128, 1150, 1180, 1198, 1229, 1232, 1242, 1248, 1280, 1305, 1315, 1334, 1357, 1367, 1406, 1407, 1418, 1443, 1456, 1479, 1493, 1496, 1497, 1502, 1503, 1514, 1548, 1555, 1626, 1666, 1733, 1747, 2958, 2968, 3038, 3055, 3056, 3089, 3104, 3127, 3137, 3140, 3147, 3149, 3165, 3169, 3182, 3190, 3251, 3653
Zero-point energy: 181.6 kcal/mol
Entropy at 298.15 K (vibrations below 60 cm^-1 counted as 60): 563.0 J/(mol K)
Rotational constants (GHz): 2.309, 0.148, 0.148

34
CC(=O)N/C=C/N(C)Cc1ccc(C)cc1 C13H18N2O
C 3.1313 5.5543 -1.8343
C 1.9608 4.6063 -1.9122
O 1.0066 4.8113 -2.6403
N 2.0508 3.5017 -1.1170
C 1.0555 2.5130 -1.0973
C 1.1533 1.4169 -0.3328
N 0.1673 0.4456 -0.1642
C -1.0003 0.5935 -1.0068
C 0.6831 -0.9163 -0.1186
C -0.2785 -1.8728 0.5366
C -0.8950 -1.5420 1.7435
C -1.7553 -2.4364 2.3638
C -2.0258 -3.6864 1.8019
C -2.9781 -4.6374 2.4702
C -1.4086 -4.0108 0.5976
C -0.5489 -3.1126 -0.0302
H 3.6406 5.5544 -2.7958
H 2.7531 6.5577 -1.6577
H 3.8442 5.2934 -1.0546
H 2.8649 3.3889 -0.5411
H 0.2150 2.7454 -1.7293
H 2.0440 1.2466 0.2629
H -1.4686 1.5576 -0.8169
H -1.7116 -0.1926 -0.7670
H -0.7481 0.5323 -2.0745
H 0.9325 -1.2822 -1.1253
H 1.6148 -0.8904 0.4504
H -0.7018 -0.5736 2.1856
H -2.2233 -2.1649 3.3017
H -2.8707 -4.6006 3.5531
H -2.8045 -5.6610 2.1438
H -4.0121 -4.3831 2.2334
H -1.6029 -4.9731 0.1415
H -0.0839 -3.3828 -0.9701

**CC(=O)N/C=C\N(C)Cc1ccc(C)cc1, C13H18N2O**

Vibrational wavenumbers, cm⁻¹: 26, 32, 40, 53, 62, 76, 91, 102, 145, 180, 221, 243, 265, 306, 333, 342, 375, 387, 415, 436, 492, 530, 568, 610, 614, 651, 652, 681, 725, 771, 777, 819, 854, 859, 884, 957, 963, 979, 985, 1002, 1006, 1017, 1036, 1042, 1058, 1064, 1127, 1139, 1159, 1167, 1201, 1231, 1236, 1245, 1249, 1280, 1300, 1331, 1352, 1379, 1400, 1412, 1418, 1443, 1455, 1476, 1490, 1496, 1497, 1500, 1502, 1512, 1528, 1556, 1624, 1665, 1728, 1756, 2959, 2966, 3038, 3055, 3070, 3084, 3103, 3109, 3126, 3134, 3136, 3152, 3160, 3172, 3177, 3189, 3239, 3619
Zero-point energy: 181.6 kcal/mol
Entropy at 298.15 K (vibrations below 60 cm^-1 counted as 60): 555.2 J/(mol K)
Rotational constants (GHz): 0.662, 0.465, 0.328

34
CC(=O)N/C=C\N(C)Cc1ccc(C)cc1 C13H18N2O
C -2.8376 0.7711 1.1137
C -2.4114 1.0110 -0.3124
O -3.1832 0.9155 -1.2477
N -1.0916 1.3339 -0.4763
C -0.5101 1.4812 -1.7257
C 0.8032 1.6507 -1.9025
N 1.7251 1.6852 -0.8139
C 2.7332 2.7123 -1.0422
C 2.3649 0.3748 -0.6027
C 1.3961 -0.6117 -0.0179
C 1.0988 -0.5669 1.3452
C 0.1268 -1.3955 1.8886
C -0.5794 -2.2935 1.0846
C -1.6267 -3.1939 1.6762
C -0.2704 -2.3445 -0.2722
C 0.7088 -1.5183 -0.8166
H -3.0785 -0.2851 1.2229
H -2.0680 1.0330 1.8363
H -3.7396 1.3450 1.3088
H -0.4719 1.3255 0.3168
H -1.2016 1.4331 -2.5519
H 1.1979 1.7556 -2.9107
H 3.3380 2.5102 -1.9379
H 2.2432 3.6749 -1.1681
H 3.3978 2.7676 -0.1818
H 3.1910 0.5327 0.0927
H 2.7879 -0.0129 -1.5403
H 1.6275 0.1337 1.9804
H -0.0924 -1.3440 2.9480
H -2.2028 -2.6761 2.4423
H -2.3151 -3.5484 0.9115
H -1.1698 -4.0667 2.1443
H -0.8100 -3.0286 -0.9144
H 0.9199 -1.5610 -1.8771

**CCOc1ccc(B(O)O)cc1S(=O)(=O)CNC, C10H16BNO5S**

Vibrational wavenumbers, cm⁻¹: 30, 33, 39, 43, 75, 89, 104, 115, 122, 130, 171, 198, 226, 247, 254, 263, 268, 292, 334, 354, 395, 408, 422, 457, 502, 512, 516, 523, 575, 595, 621, 677, 684, 717, 755, 762, 767, 827, 852, 861, 915, 939, 947, 992, 994, 998, 1033, 1077, 1094, 1127, 1142, 1148, 1166, 1169, 1182, 1188, 1216, 1291, 1296, 1303, 1311, 1316, 1318, 1355, 1388, 1402, 1406, 1435, 1445, 1455, 1470, 1494, 1503, 1509, 1510, 1526, 1536, 1544, 1610, 1647, 3026, 3027, 3053, 3063, 3074, 3099, 3131, 3135, 3143, 3144, 3173, 3193, 3221, 3539, 3861, 3892
Zero-point energy: 170.1 kcal/mol
Entropy at 298.15 K (vibrations below 60 cm^-1 counted as 60): 598.3 J/(mol K)
Rotational constants (GHz): 0.530, 0.248, 0.181

34
CCOc1ccc(B(O)O)cc1S(=O)(=O)CNC C10H16BNO5S
C -3.1597 0.2621 -2.4431
C -1.6791 0.0076 -2.5641
O -1.1476 0.0135 -1.2397
C 0.1610 -0.2679 -1.0791
C 1.0703 -0.4177 -2.1251
C 2.4075 -0.6735 -1.8445
C 2.8882 -0.7847 -0.5366
B 4.4012 -1.0663 -0.2715
O 4.9504 -1.2021 0.9707
O 5.2277 -1.1825 -1.3477
C 1.9607 -0.6341 0.4981
C 0.6202 -0.3913 0.2403
S -0.4961 -0.3125 1.6118
O 0.3142 -0.3323 2.8035
O -1.5222 -1.3020 1.4469
C -1.2234 1.3511 1.5356
N -1.7771 1.7643 2.7849
C -2.9684 1.0334 3.2107
H -3.3450 1.2381 -1.9989
H -3.6212 0.2378 -3.4285
H -3.6226 -0.4993 -1.8194
H -1.4791 -0.9621 -3.0245
H -1.1900 0.7836 -3.1572
H 0.7458 -0.3328 -3.1505
H 3.1021 -0.7843 -2.6660
H 4.3249 -1.1238 1.6904
H 6.1321 -1.3573 -1.0797
H 2.2455 -0.7099 1.5405
H -1.9782 1.3239 0.7530
H -0.4029 2.0059 1.2412
H -1.0632 1.7248 3.5007
H -2.7925 -0.0251 3.4130
H -3.7220 1.1085 2.4281
H -3.3614 1.5070 4.1069